# Computed proton affinities (gas phase, 298.15 K, ±2 kJ/mol)

## CSCC=NCC#N

| ion formed | atom | proton affinity (kJ/mol) |
| --- | --- | --- |
| CSCC=[NH+]CC#N | N | 882.5 |
| C[SH+]CC=NCC#N | S | 837.6 |
| CSCC=NCC#[NH+] | N | 788.3 |

## CSCC=NCC(=O)O

| ion formed | atom | proton affinity (kJ/mol) |
| --- | --- | --- |
| CSCC=[NH+]CC(=O)O | N | 929.4 |

## CSCC=NCC(N)=O

| ion formed | atom | proton affinity (kJ/mol) |
| --- | --- | --- |
| CSCC=[NH+]CC(N)=O | N | 940.3 |
| CSCC=NCC(N)=[OH+] | O | 901.7 |

## CSCC=NCC1CC1

| ion formed | atom | proton affinity (kJ/mol) |
| --- | --- | --- |
| CSCC=[NH+]CC1CC1 | N | 956.5 |
| C[SH+]CC=NCC1CC1 | S | 858.0 |

## CSCC=NCCN

| ion formed | atom | proton affinity (kJ/mol) |
| --- | --- | --- |
| CSCC=[NH+]CCN | N | 967.3 |
| CSCC=NCC[NH3+] | N | 951.6 |

## CSCC=NCCO

| ion formed | atom | proton affinity (kJ/mol) |
| --- | --- | --- |
| CSCC=[NH+]CCO | N | 953.8 |
| C[SH+]CC=NCCO | S | 859.4 |